## Computed conformers (isolated molecules, atoms numbered as in the SMILES, hydrogens last, from a machine-learned potential, ±0.1 kcal/mol)

### CC(=O)OCOCCCO

{"conformer": "1", "shape": "C1-C2-O4-C5 175°; C2-O4-C5-O6 -80°; O4-C5-O6-C7 -75°; C5-O6-C7-C8 88°; O6-C7-C8-C9 56°; hydrogen bond O10-H···O6 2.20 Å", "relative_energy_kcal_per_mol": 0.00}
{"conformer": "2", "shape": "C1-C2-O4-C5 -177°; C2-O4-C5-O6 101°; O4-C5-O6-C7 -67°; C5-O6-C7-C8 -70°; O6-C7-C8-C9 168°; hydrogen bond O10-H···O3 2.15 Å", "relative_energy_kcal_per_mol": 1.31}
{"conformer": "3", "shape": "C1-C2-O4-C5 176°; C2-O4-C5-O6 -78°; O4-C5-O6-C7 119°; C5-O6-C7-C8 -166°; O6-C7-C8-C9 -58°; hydrogen bond O10-H···O6 2.01 Å", "relative_energy_kcal_per_mol": 1.78}
{"conformer": "4", "shape": "C1-C2-O4-C5 -179°; C2-O4-C5-O6 178°; O4-C5-O6-C7 70°; C5-O6-C7-C8 172°; O6-C7-C8-C9 -64°", "relative_energy_kcal_per_mol": 2.17}
{"conformer": "5", "shape": "C1-C2-O4-C5 -179°; C2-O4-C5-O6 176°; O4-C5-O6-C7 72°; C5-O6-C7-C8 -101°; O6-C7-C8-C9 -58°; hydrogen bond O10-H···O6 2.06 Å", "relative_energy_kcal_per_mol": 2.65}

### CCCC(=O)O[C@H](C)CC

{"conformer": "1", "shape": "C1-C2-C3-C4 -69°; C2-C3-C4-O5 -18°; C3-C4-O6-C7 177°; C4-O6-C7-C8 -82°; O6-C7-C9-C10 -63°", "relative_energy_kcal_per_mol": 0.00}
{"conformer": "2", "shape": "C1-C2-C3-C4 -64°; C2-C3-C4-O5 -52°; C3-C4-O6-C7 180°; C4-O6-C7-C8 -85°; O6-C7-C9-C10 -63°", "relative_energy_kcal_per_mol": 0.18}
{"conformer": "3", "shape": "C1-C2-C3-C4 180°; C2-C3-C4-O5 -1°; C3-C4-O6-C7 179°; C4-O6-C7-C8 -83°; O6-C7-C9-C10 -63°", "relative_energy_kcal_per_mol": 0.20}
{"conformer": "4", "shape": "C1-C2-C3-C4 -69°; C2-C3-C4-O5 -18°; C3-C4-O6-C7 178°; C4-O6-C7-C8 -154°; O6-C7-C9-C10 -177°", "relative_energy_kcal_per_mol": 0.56}
{"conformer": "5", "shape": "C1-C2-C3-C4 -179°; C2-C3-C4-O5 68°; C3-C4-O6-C7 177°; C4-O6-C7-C8 -82°; O6-C7-C9-C10 -63°", "relative_energy_kcal_per_mol": 0.69}